**Isomers (calculated, isolated molecules, 298.15 K)**

**C17H20N4S (±0.014 eV)**

isomer: enthalpy above the lowest of these (eV)
C=C[C@]1(C)CCc2ccncc2CC[C@@H]1Sc1nccnn1: 0.000
C=C[C@]1(C)CCc2ccncc2CC[C@H]1Sc1nccnn1: 0.029

**C4H5F3N2O4 (±0.02 eV)**

O=C(NCC(F)(F)F)OC[N+](=O)[O-]: 0.000
O=C(NC[N+](=O)[O-])OCC(F)(F)F: 0.013
O=C(COC(F)(F)F)NC[N+](=O)[O-]: 0.250
O=C(C[N+](=O)[O-])NCOC(F)(F)F: 0.302
O=CN(COC(F)(F)F)C[N+](=O)[O-]: 0.584
O=C(CN[N+](=O)[O-])OCC(F)(F)F: 0.927

**C7H14OS2 (±0.009 eV)**

CS[C@H]1CC[C@H]([S@@](C)=O)C1: 0.000
CS[C@H]1CC[C@H]([S@](C)=O)C1: 0.014
CS[C@H]1CC[C@@H]([S@](C)=O)C1: 0.020
CS[C@H]1CC[C@@H]([S@@](C)=O)C1: 0.046

**C18H21NO3 (±0.04 eV)**

C[C@@H]1[C@H](OC(=O)c2cccc3ccccc23)CO[C@H]1N(C)C: 0.000
CCO[C@]12CCC[C@H]1OC[C@H]2Oc1nccc2ccccc12: 0.271
CCOc1c(C)cnc(C)c1COCC(=O)c1ccccc1: 0.705

**C13H15FO2 (±0.011 eV)**

CC(C)/C=C/C(=O)OCc1ccc(F)cc1: 0.000
CC(C)/C=C\C(=O)OCc1ccc(F)cc1: 0.079

**C11H20S (±0.01 eV)**

C1CC[C@H]2CCSCC[C@@H]2CC1: 0.000
C1CC[C@H]2CCSCC[C@H]2CC1: 0.072

**C10H20N2O2S (±0.011 eV)**

NN[C@@H]1C[C@H](S(=O)(=O)C2CCCCC2)C1: 0.000
NN[C@@H]1C[C@@H](S(=O)(=O)C2CCCCC2)C1: 0.045

**C12H11F (±0.02 eV)**

CCc1ccc2cccc(F)c2c1: 0.000
C=CC(=C)/C=C/c1ccc(F)cc1: 1.881
C=C(C)[C@H]1C=C1c1ccc(F)cc1: 3.153